Computed conformers (gas phase, atoms numbered as in the SMILES, hydrogens last, from a machine-learned potential, ±0.1 kcal/mol)

C(=N/[C@@H]1C[C@@H]2CCCCCC[C@H]2O1)/c1ncc2ccncc2n1

| conformer | shape | energy above the lowest (kcal/mol) |
| --- | --- | --- |
| 1 | C1-N2-C3-C4 -89°; N2-C1-C14-N15 12° | 0.00 |
| 2 | C1-N2-C3-C4 -95°; N2-C1-C14-N15 -158° | 0.98 |
| 3 | C1-N2-C3-C4 154°; N2-C1-C14-N15 -129° | 2.70 |
| 4 | C1-N2-C3-C4 -154°; N2-C1-C14-N15 -8° | 2.94 |

C(=N/[C@@H]1C[C@H]2CCCCCC[C@H]2O1)/c1ncc2ccncc2n1

| conformer | shape | energy above the lowest (kcal/mol) |
| --- | --- | --- |
| 1 | C1-N2-C3-C4 -92°; N2-C1-C14-N15 -162° | 0.00 |
| 2 | C1-N2-C3-C4 121°; N2-C1-C14-N15 88° | 0.30 |
| 3 | C1-N2-C3-C4 143°; N2-C1-C14-N15 65° | 0.44 |
| 4 | C1-N2-C3-C4 152°; N2-C1-C14-N15 -125° | 1.81 |
| 5 | C1-N2-C3-C4 151°; N2-C1-C14-N15 54° | 3.10 |